Tautomers, computed (isolated molecules, 298.15 K, from a machine-learned potential, ±0.018 eV)

| tautomer A | tautomer B | ΔH (A to B) (eV) | ΔG (A to B) (eV) |
| --- | --- | --- | --- |
| C[Si](C)(C)CC(=O)CO | C[Si](C)(C)CC(O)C=O | 0.312 | 0.307 |
| C[Si](C)(C)C=C(O)CO | C[Si](C)(C)CC(O)C=O | -0.273 | -0.265 |
| C[Si](C)(C)CC(O)=CO | C[Si](C)(C)CC(O)C=O | -0.242 | -0.231 |